Electron affinities of radicals (calculated, gas phase, 298.15 K, machine-learned potential, ±2 kJ/mol)

radical: anion; electron affinity (kJ/mol)
- CC(=O)Nc1ccc2c([NH])c[nH]c2c1: CC(=O)Nc1ccc2c([NH-])c[nH]c2c1; 113.4
- [CH2]C(=O)Nc1ccc2c(N)c[nH]c2c1: [CH2-]C(=O)Nc1ccc2c(N)c[nH]c2c1; 176.4
- CC(=O)Nc1ccc2c(c1)[N]C=C2N: CC(=O)Nc1ccc2c(N)c[n-]c2c1; 204.7
- CC(=O)[N]c1ccc2c(N)c[nH]c2c1: CC(=O)[N-]c1ccc2c(N)c[nH]c2c1; 234.5